Conformers, calculated (gas phase, atoms numbered as in the SMILES, hydrogens last, machine-learned potential, ±0.1 kcal/mol)

C=CC/C=C\O[C@@H](C=C)C=O

| conformer | shape | energy above the lowest (kcal/mol) |
| --- | --- | --- |
| 1 | C1-C2-C3-C4 -7°; C2-C3-C4-C5 109°; C4-C5-O6-C7 -162°; C5-O6-C7-C8 79°; O6-C7-C8-C9 7° | 0.00 |
| 2 | C1-C2-C3-C4 117°; C2-C3-C4-C5 118°; C4-C5-O6-C7 -169°; C5-O6-C7-C8 80°; O6-C7-C8-C9 2° | 0.46 |
| 3 | C1-C2-C3-C4 9°; C2-C3-C4-C5 -111°; C4-C5-O6-C7 148°; C5-O6-C7-C8 171°; O6-C7-C8-C9 4° | 0.51 |
| 4 | C1-C2-C3-C4 118°; C2-C3-C4-C5 113°; C4-C5-O6-C7 155°; C5-O6-C7-C8 171°; O6-C7-C8-C9 4° | 0.68 |
| 5 | C1-C2-C3-C4 -118°; C2-C3-C4-C5 -118°; C4-C5-O6-C7 150°; C5-O6-C7-C8 170°; O6-C7-C8-C9 3° | 0.77 |

C=CC/C=C/O[C@@H](C=C)Cc1ccccc1

| conformer | shape | energy above the lowest (kcal/mol) |
| --- | --- | --- |
| 1 | C1-C2-C3-C4 -8°; C2-C3-C4-C5 118°; C4-C5-O6-C7 -5°; C5-O6-C7-C8 80°; O6-C7-C8-C9 8° | 0.00 |
| 2 | C1-C2-C3-C4 -117°; C2-C3-C4-C5 -119°; C4-C5-O6-C7 -7°; C5-O6-C7-C8 81°; O6-C7-C8-C9 7° | 0.35 |
| 3 | C1-C2-C3-C4 117°; C2-C3-C4-C5 118°; C4-C5-O6-C7 -6°; C5-O6-C7-C8 80°; O6-C7-C8-C9 8° | 0.38 |
| 4 | C1-C2-C3-C4 -116°; C2-C3-C4-C5 -120°; C4-C5-O6-C7 -2°; C5-O6-C7-C8 158°; O6-C7-C8-C9 1° | 0.54 |
| 5 | C1-C2-C3-C4 -10°; C2-C3-C4-C5 117°; C4-C5-O6-C7 0°; C5-O6-C7-C8 158°; O6-C7-C8-C9 -133° | 0.88 |

C=CC/C=C\O[C@@H](C=C)Cc1ccccc1

| conformer | shape | energy above the lowest (kcal/mol) |
| --- | --- | --- |
| 1 | C1-C2-C3-C4 -7°; C2-C3-C4-C5 108°; C4-C5-O6-C7 -167°; C5-O6-C7-C8 79°; O6-C7-C8-C9 7° | 0.00 |
| 2 | C1-C2-C3-C4 -8°; C2-C3-C4-C5 109°; C4-C5-O6-C7 -167°; C5-O6-C7-C8 75°; O6-C7-C8-C9 9° | 0.16 |
| 3 | C1-C2-C3-C4 117°; C2-C3-C4-C5 115°; C4-C5-O6-C7 -172°; C5-O6-C7-C8 69°; O6-C7-C8-C9 -128° | 0.66 |
| 4 | C1-C2-C3-C4 118°; C2-C3-C4-C5 110°; C4-C5-O6-C7 157°; C5-O6-C7-C8 166°; O6-C7-C8-C9 -129° | 0.69 |
| 5 | C1-C2-C3-C4 120°; C2-C3-C4-C5 103°; C4-C5-O6-C7 161°; C5-O6-C7-C8 162°; O6-C7-C8-C9 0° | 0.92 |